Tautomers (calculated, isolated molecules, 298.15 K, ±1.7 kJ/mol):

| tautomer A | tautomer B | ΔH (A to B) (kJ/mol) | ΔG (A to B) (kJ/mol) |
| --- | --- | --- | --- |
| ON=COc1nnon1 | O=NCOc1nnon1 | 61 | 62 |
| ON=Cc1cc(O)co1 | O=C1COC(=C=NO)C1 | 113 | 107 |
| ON=Cc1cc(O)co1 | O=NC=C1C=C(O)CO1 | 67 | 68 |
| ON=Cc1cc(O)co1 | O=NC=C1CC(O)=CO1 | 107 | 107 |
| ON=Cc1cc(O)co1 | ON=C=C1C=C(O)CO1 | 142 | 137 |